## Tautomers (calculated, gas phase, 298.15 K, ±0.5 kcal/mol)

tautomer A,tautomer B,ΔH (A to B) (kcal/mol),ΔG (A to B) (kcal/mol)
CS(=O)(=O)c1cc2ccc(O)cc2o1,CS(=O)(=O)c1cc2c(o1)CC(=O)C=C2,13.9,13.3
CC(=O)OCS(=O)(=O)NCC(C)C,C=C(O)OCS(=O)(=O)NCC(C)C,25.3,25.9
O=CCN=CCC(=O)O,O=CCN=CC=C(O)O,7.0,8.2
O=CCN=CCC(=O)O,O=C(O)C=CNC=CO,0.4,1.5
O=CCN=CCC(=O)O,OC=CN=CC=C(O)O,8.4,10.3
O=CCN=CCC(=O)O,O=C(O)CC=NC=CO,-0.3,0.7
CC(=O)CC=CC(O)[Si](C)(C)C,CC(=O)C=CCC(O)[Si](C)(C)C,-0.4,-1.4
CC(=O)CC=CC(O)[Si](C)(C)C,C=C(O)C=CCC(O)[Si](C)(C)C,11.2,10.4
CC(=O)CC=CC(O)[Si](C)(C)C,C=C(O)CC=CC(O)[Si](C)(C)C,12.4,11.8
CC(=O)CC=CC(O)[Si](C)(C)C,CC(O)=CC=CC(O)[Si](C)(C)C,6.2,5.4
COC1CCC(c2ccc(N)cc2)C1=O,COC1=C(O)C(c2ccc(N)cc2)CC1,8.1,7.7
COC1CCC(c2ccc(N)cc2)C1=O,COC1CCC(c2ccc(N)cc2)=C1O,3.0,3.0
CCNC(=O)NCS,CCN=C(O)NCS,16.9,17.0
CCNC(=O)NCS,CCNC(O)=NCS,15.8,15.9